**Vibrations (computed, gas phase, harmonic)**

**CC(C)[C@]1(Cl)CC[C@@H](C#N)c2nnoc21, C10H12ClN3O**

Vibrational wavenumbers, cm⁻¹: 45, 78, 96, 113, 139, 182, 209, 214, 228, 247, 276, 303, 341, 349, 376, 400, 428, 452, 479, 531, 551, 597, 618, 670, 698, 743, 788, 866, 904, 931, 945, 978, 982, 1004, 1012, 1023, 1074, 1087, 1148, 1184, 1194, 1221, 1229, 1267, 1273, 1318, 1343, 1352, 1370, 1383, 1390, 1410, 1424, 1430, 1443, 1480, 1495, 1497, 1504, 1517, 1520, 1668, 2300, 3038, 3040, 3044, 3047, 3059, 3069, 3113, 3120, 3122, 3123, 3127, 3137
Zero-point energy: 133.5 kcal/mol
Entropy at 298.15 K (vibrations below 60 cm^-1 counted as 60): 488.7 J/(mol K)
Rotational constants (GHz): 0.844, 0.438, 0.377

**CC(C)[C@]1(Cl)CNC[C@@]1(F)C(C)(C)C, C11H21ClFN**

Vibrational wavenumbers, cm⁻¹: 62, 102, 134, 167, 180, 198, 211, 231, 253, 258, 278, 291, 295, 311, 327, 336, 342, 355, 384, 392, 407, 434, 454, 487, 559, 576, 580, 715, 769, 819, 840, 880, 898, 943, 949, 960, 964, 967, 973, 994, 1025, 1047, 1058, 1065, 1096, 1102, 1141, 1148, 1163, 1184, 1221, 1242, 1261, 1268, 1295, 1305, 1346, 1349, 1370, 1386, 1400, 1408, 1409, 1424, 1438, 1479, 1486, 1492, 1493, 1497, 1499, 1501, 1507, 1512, 1516, 1520, 1524, 1536, 3036, 3038, 3042, 3049, 3053, 3062, 3066, 3068, 3108, 3109, 3114, 3117, 3119, 3124, 3128, 3130, 3142, 3143, 3151, 3170, 3553
Zero-point energy: 195.2 kcal/mol
Entropy at 298.15 K (vibrations below 60 cm^-1 counted as 60): 498.5 J/(mol K)
Rotational constants (GHz): 0.798, 0.576, 0.508

**CC(C)[C@]1(Cl)NCS[C@H]2NC[C@H](O)CC[C@H]21, C11H21ClN2OS**

Vibrational wavenumbers, cm⁻¹: 48, 79, 103, 119, 155, 186, 208, 226, 242, 252, 254, 263, 271, 281, 294, 312, 329, 352, 363, 402, 417, 430, 445, 475, 512, 556, 585, 614, 659, 695, 712, 760, 786, 844, 880, 892, 921, 929, 937, 945, 979, 1001, 1022, 1035, 1067, 1078, 1087, 1101, 1116, 1141, 1155, 1163, 1198, 1205, 1211, 1237, 1243, 1254, 1271, 1289, 1311, 1328, 1331, 1347, 1355, 1364, 1367, 1380, 1389, 1402, 1411, 1412, 1419, 1436, 1483, 1489, 1494, 1497, 1500, 1504, 1506, 1509, 1523, 1528, 2953, 2984, 3005, 3020, 3031, 3034, 3041, 3048, 3049, 3066, 3076, 3100, 3100, 3107, 3116, 3118, 3126, 3133, 3548, 3563, 3846
Zero-point energy: 202.9 kcal/mol
Entropy at 298.15 K (vibrations below 60 cm^-1 counted as 60): 526.6 J/(mol K)
Rotational constants (GHz): 0.630, 0.332, 0.278